# Calculated bond lengths and angles of Nc1ccc(CC(=O)B(O)O)cc1 (isolated molecules, atoms numbered as in the SMILES, hydrogens last)

{"bond": "N1-C2", "length_angstrom": 1.397}
{"bond": "C2:C3", "length_angstrom": 1.397}
{"bond": "C3:C4", "length_angstrom": 1.387}
{"bond": "C4:C5", "length_angstrom": 1.395}
{"bond": "C5-C6", "length_angstrom": 1.511}
{"bond": "C6-C7", "length_angstrom": 1.510}
{"bond": "C7=O8", "length_angstrom": 1.224}
{"bond": "C7-B9", "length_angstrom": 1.608}
{"bond": "B9-O10", "length_angstrom": 1.351}
{"bond": "B9-O11", "length_angstrom": 1.354}
{"bond": "C5:C12", "length_angstrom": 1.393}
{"bond": "C12:C13", "length_angstrom": 1.389}
{"bond": "C13:C2", "length_angstrom": 1.395}

{"angle": "N1-C2-C3", "value_degrees": 120.6}
{"angle": "N1-C2-C13", "value_degrees": 120.7}
{"angle": "C3-C2-C13", "value_degrees": 118.7}
{"angle": "C2-C3-C4", "value_degrees": 120.4}
{"angle": "C3-C4-C5", "value_degrees": 121.1}
{"angle": "C4-C5-C6", "value_degrees": 120.1}
{"angle": "C4-C5-C12", "value_degrees": 118.2}
{"angle": "C6-C5-C12", "value_degrees": 121.7}
{"angle": "C5-C6-C7", "value_degrees": 108.1}
{"angle": "C6-C7-O8", "value_degrees": 121.5}
{"angle": "C6-C7-B9", "value_degrees": 121.7}
{"angle": "O8-C7-B9", "value_degrees": 116.8}
{"angle": "C7-B9-O10", "value_degrees": 117.4}
{"angle": "C7-B9-O11", "value_degrees": 120.3}